Geometry (computed, gas phase, Å, at the energy minimum)

18
C8H8OS
H 4.05 0.94 2.54
C -2.84 -1.31 -1.45
C 0.48 1.42 -0.37
O -1.68 -2.65 0.14
H -3.40 -0.43 -1.15
C -1.74 -1.60 -0.47
H -2.42 -1.11 -2.44
C 2.44 1.19 1.21
H 2.89 -0.49 2.40
S 0.55 -0.84 0.85
C -0.64 0.69 -0.83
C 1.23 0.72 0.55
C -0.73 -0.55 -0.25
H 0.74 2.42 -0.69
H -3.50 -2.17 -1.51
H 2.74 2.20 0.93
H -1.35 1.07 -1.55
C 3.16 0.51 2.10
SMILES: C=Cc1ccc(C(C)=O)s1

23
C10H12S
H 3.03 1.36 -0.37
H 1.84 -2.14 -1.78
H -3.67 1.41 -0.52
C 1.64 -1.08 -1.71
H 2.39 -0.94 0.33
H 2.70 0.34 -3.12
C -3.33 0.56 1.39
C -1.18 -0.47 2.20
H 1.50 1.52 -1.26
C -4.07 1.17 0.46
C -1.94 0.15 1.25
H -1.56 -0.73 3.18
C 2.74 -0.07 -2.11
H 3.73 -0.48 -1.93
H 0.70 -0.86 -2.22
C 2.28 0.82 -0.94
H -5.10 1.43 0.65
C 1.65 -0.44 -0.29
H 0.90 -1.23 2.37
C 0.39 -0.32 0.49
C 0.15 -0.74 1.77
H -3.77 0.33 2.35
S -1.03 0.41 -0.19
SMILES: C=Cc1ccc(C2CCC2)s1

17
C8H8S
C 1.95 2.62 0.98
H -2.61 -0.49 -0.91
H 2.59 1.75 1.09
H 0.08 3.40 0.45
C -0.67 -2.51 -0.55
C 0.02 1.28 0.17
H -1.93 2.00 -0.38
C -1.63 -0.19 -0.56
H 1.30 -3.05 0.04
C 0.69 2.51 0.55
H -1.62 -2.88 -0.91
C -0.61 -1.08 -0.34
S 0.80 -0.27 0.23
C 0.33 -3.38 -0.33
H 0.20 -4.43 -0.51
C -1.27 1.15 -0.27
H 2.37 3.58 1.24
SMILES: C=Cc1ccc(C=C)s1

19
C8H8O2S
O 3.55 -0.70 -0.25
S 0.07 0.16 -1.08
H 2.47 1.62 -0.08
H -3.60 -0.54 -0.85
H -2.54 0.22 1.39
C -1.62 0.27 0.84
H 2.19 1.46 1.67
O 2.87 -0.93 1.87
C -0.37 0.66 1.39
H -3.44 -0.99 -3.23
C 0.64 0.65 0.47
H 3.38 -1.74 1.77
C 2.09 0.97 0.70
C 2.92 -0.29 0.69
H -1.63 -0.60 -3.21
C -1.55 -0.03 -0.50
H -0.22 0.93 2.43
C -2.64 -0.44 -1.36
C -2.56 -0.69 -2.67
SMILES: C=Cc1ccc(CC(=O)O)s1

24
C12H10OS
O -0.76 0.99 1.25
C -1.92 3.49 -1.11
C -0.82 1.72 0.07
C 1.21 -0.27 1.90
H -0.57 -4.24 -0.45
H -2.68 4.25 -1.15
H 0.62 -5.64 -0.20
H 2.06 -4.22 1.14
C -1.06 3.30 -2.19
H 0.82 0.76 -0.94
H 0.60 2.17 -2.95
C 1.14 -3.82 0.73
H 2.65 -1.93 2.20
C 0.05 1.52 -0.99
C 0.02 -0.13 1.26
C -1.80 2.70 0.02
C 0.90 -2.43 1.04
C 1.71 -1.60 1.77
S -0.52 -1.59 0.51
H 1.69 0.53 2.43
H -2.46 2.82 0.87
H -1.15 3.91 -3.07
C 0.35 -4.61 -0.01
C -0.08 2.32 -2.12
SMILES: C=Cc1ccc(Oc2ccccc2)s1